Conformers, calculated (gas phase, atoms numbered as in the SMILES, hydrogens last, from a machine-learned potential, ±0.4 kJ/mol)

Nc1cncc([C@H](O/C=N/c2cn[nH]c2)C2(N)CCCCC2)c1:

conformer,shape,relative energy (kJ/mol)
1,H24-N1-C2-C3 156°; C5-C6-C7-O8 34°; C6-C7-O8-C9 75°; C7-O8-C9-N10 1°; C9-N10-C11-C12 -33°; C7 on C16 equatorial; N17 on C16 axial,0.00
2,H24-N1-C2-C3 156°; C5-C6-C7-O8 -130°; C6-C7-O8-C9 76°; C7-O8-C9-N10 5°; C9-N10-C11-C12 -138°; C7 on C16 equatorial; N17 on C16 axial,2.72
3,H24-N1-C2-C3 26°; C5-C6-C7-O8 -145°; C6-C7-O8-C9 124°; C7-O8-C9-N10 6°; C9-N10-C11-C12 33°; C7 on C16 equatorial; N17 on C16 axial,3.46
4,H24-N1-C2-C3 -154°; C5-C6-C7-O8 -148°; C6-C7-O8-C9 79°; C7-O8-C9-N10 1°; C9-N10-C11-C12 -140°; C7 on C16 equatorial; N17 on C16 axial,4.07
5,H24-N1-C2-C3 -25°; C5-C6-C7-O8 -146°; C6-C7-O8-C9 77°; C7-O8-C9-N10 -2°; C9-N10-C11-C12 138°; C7 on C16 equatorial; N17 on C16 axial,4.13

Nc1cncc(Cl)c1S(N)(=O)=O:

conformer,shape,relative energy (kJ/mol)
1,H13-N1-C2-C3 -169°; C6-C8-S9-N10 -63°; C8-S9-N10-H17 -67°; hydrogen bond N1-H···O12 1.91 Å,0.00
2,H13-N1-C2-C3 -169°; C6-C8-S9-N10 58°; C8-S9-N10-H17 -65°; hydrogen bond N1-H···O11 1.90 Å,0.40
3,H13-N1-C2-C3 -17°; C6-C8-S9-N10 58°; C8-S9-N10-H17 -105°; hydrogen bond N1-H···O11 1.91 Å,3.85
4,H13-N1-C2-C3 20°; C6-C8-S9-N10 -172°; C8-S9-N10-H17 -116°,26.67